Calculated vibrations (gas phase, harmonic)

**C=C(C)[C@H]1C[C@@H]1/C=C\c1ccc(C#N)cc1, C15H15N**

Harmonic vibrations (cm^-1): 17, 31, 56, 67, 108, 122, 158, 179, 191, 233, 249, 316, 326, 365, 411, 422, 426, 481, 527, 544, 548, 576, 627, 656, 705, 726, 735, 764, 792, 825, 857, 871, 891, 907, 910, 932, 965, 981, 986, 998, 1016, 1035, 1039, 1062, 1074, 1110, 1126, 1131, 1160, 1197, 1218, 1223, 1229, 1256, 1274, 1315, 1325, 1341, 1410, 1425, 1435, 1450, 1464, 1488, 1497, 1503, 1546, 1599, 1656, 1687, 1701, 2278, 3030, 3091, 3130, 3137, 3140, 3142, 3150, 3166, 3186, 3189, 3195, 3208, 3210, 3235, 3236
Zero-point energy: 6.955 eV
Entropy at 298.15 K (vibrations below 60 cm^-1 counted as 60): 517.0 J/(mol K)
Rotational constants (GHz): 0.950, 0.264, 0.216

**O=[N+]([O-])CC=C=C[SiH3], C4H7NO2Si**

Harmonic vibrations (cm^-1): 16, 34, 92, 101, 160, 196, 279, 445, 474, 532, 593, 614, 647, 719, 779, 783, 881, 930, 942, 953, 957, 973, 1070, 1129, 1215, 1233, 1334, 1402, 1426, 1481, 1617, 2008, 2259, 2260, 2282, 3096, 3135, 3180, 3191
Zero-point energy: 2.816 eV
Entropy at 298.15 K (vibrations below 60 cm^-1 counted as 60): 408.1 J/(mol K)
Rotational constants (GHz): 3.445, 0.712, 0.648

**C[Si@](C[C@@H](O)C(F)F)([C@H](S)NN)n1nc(C#N)c(NOC=O)n1, C9H15F2N7O3SSi**

Harmonic vibrations (cm^-1): 8, 20, 22, 29, 38, 44, 56, 63, 82, 107, 116, 121, 125, 132, 142, 158, 162, 169, 193, 209, 224, 240, 268, 283, 288, 316, 328, 339, 374, 386, 404, 410, 422, 440, 461, 481, 510, 532, 564, 600, 618, 636, 691, 705, 720, 733, 765, 775, 812, 837, 840, 861, 876, 883, 909, 975, 979, 1013, 1021, 1058, 1066, 1091, 1111, 1125, 1157, 1165, 1176, 1189, 1203, 1232, 1236, 1262, 1279, 1294, 1296, 1302, 1326, 1339, 1352, 1379, 1382, 1416, 1436, 1440, 1458, 1463, 1468, 1516, 1541, 1574, 1658, 1789, 2298, 2692, 3032, 3044, 3052, 3060, 3101, 3107, 3112, 3134, 3141, 3434, 3446, 3472, 3582, 3823
Zero-point energy: 7.428 eV
Entropy at 298.15 K (vibrations below 60 cm^-1 counted as 60): 733.4 J/(mol K)
Rotational constants (GHz): 0.317, 0.112, 0.104

**C[Si@](C[C@@H](O)C(F)F)([C@@H](S)NN)n1nc(C#N)c(NOC=O)n1, C9H15F2N7O3SSi**

Harmonic vibrations (cm^-1): 8, 16, 20, 30, 33, 45, 63, 81, 93, 105, 106, 114, 136, 151, 170, 181, 190, 197, 209, 235, 246, 251, 267, 279, 288, 298, 338, 340, 360, 382, 404, 441, 465, 471, 511, 517, 567, 590, 629, 636, 646, 690, 713, 719, 760, 767, 769, 798, 814, 825, 835, 840, 875, 880, 889, 916, 971, 990, 1010, 1023, 1056, 1077, 1102, 1131, 1147, 1162, 1177, 1213, 1229, 1230, 1239, 1262, 1286, 1296, 1304, 1341, 1349, 1358, 1376, 1378, 1401, 1426, 1442, 1448, 1460, 1463, 1514, 1521, 1547, 1571, 1678, 1788, 2299, 2690, 3014, 3045, 3046, 3062, 3074, 3085, 3111, 3128, 3144, 3428, 3436, 3454, 3527, 3560
Zero-point energy: 7.455 eV
Entropy at 298.15 K (vibrations below 60 cm^-1 counted as 60): 717.4 J/(mol K)
Rotational constants (GHz): 0.336, 0.117, 0.111